Vibrations, computed (isolated molecules, harmonic):

CP(C)[C@@H](CCC(F)(F)[C@H]1CCCC[C@@H]1F)c1ccccn1, C17H25F3NP

Frequencies (harmonic, cm-1): 14, 18, 39, 48, 59, 80, 91, 95, 117, 146, 165, 192, 201, 216, 237, 242, 247, 255, 266, 285, 296, 318, 330, 357, 413, 415, 430, 437, 447, 460, 501, 528, 551, 578, 598, 624, 640, 668, 700, 730, 762, 787, 799, 821, 829, 846, 865, 867, 885, 887, 904, 919, 935, 939, 966, 978, 982, 990, 1000, 1009, 1011, 1061, 1067, 1069, 1084, 1086, 1105, 1123, 1126, 1136, 1141, 1164, 1175, 1196, 1210, 1240, 1251, 1268, 1275, 1279, 1290, 1292, 1316, 1321, 1327, 1331, 1348, 1351, 1365, 1373, 1386, 1391, 1400, 1402, 1407, 1431, 1459, 1466, 1469, 1476, 1480, 1483, 1494, 1496, 1503, 1504, 1506, 1513, 1615, 1636, 3023, 3025, 3030, 3032, 3037, 3039, 3048, 3059, 3064, 3065, 3072, 3084, 3089, 3100, 3101, 3113, 3117, 3118, 3120, 3131, 3131, 3168, 3182, 3196, 3212
Zero-point energy: 1042.3 kJ/mol
Entropy at 298.15 K (vibrations below 60 cm^-1 counted as 60): 651.2 J/(mol K)
Rotational constants (GHz): 0.379, 0.161, 0.138

CC(=O)ONC(=O)NCc1ccccc1, C10H12N2O3

Frequencies (harmonic, cm-1): 19, 25, 47, 54, 71, 87, 102, 174, 220, 279, 298, 333, 380, 410, 418, 480, 527, 530, 594, 606, 618, 629, 672, 713, 738, 764, 818, 829, 864, 888, 913, 932, 993, 1010, 1017, 1018, 1044, 1049, 1068, 1076, 1108, 1154, 1173, 1201, 1232, 1236, 1262, 1302, 1334, 1360, 1394, 1406, 1456, 1483, 1488, 1490, 1496, 1534, 1572, 1635, 1654, 1789, 1830, 3062, 3062, 3119, 3145, 3171, 3176, 3181, 3187, 3196, 3208, 3519, 3645
Zero-point energy: 565.6 kJ/mol
Entropy at 298.15 K (vibrations below 60 cm^-1 counted as 60): 508.2 J/(mol K)
Rotational constants (GHz): 0.906, 0.426, 0.341

NC(N)C(=O)NCO, C3H9N3O2

Frequencies (harmonic, cm-1): 68, 84, 121, 210, 256, 296, 322, 348, 477, 498, 519, 561, 603, 614, 802, 854, 891, 903, 1018, 1072, 1092, 1099, 1141, 1201, 1244, 1254, 1308, 1375, 1409, 1446, 1448, 1511, 1562, 1641, 1668, 1731, 2997, 3060, 3147, 3497, 3502, 3593, 3594, 3621, 3786
Zero-point energy: 379.5 kJ/mol
Entropy at 298.15 K (vibrations below 60 cm^-1 counted as 60): 385.3 J/(mol K)
Rotational constants (GHz): 4.198, 1.245, 1.031

COC(=N)Cc1ccc(Cl)cc1, C9H10ClNO

Frequencies (harmonic, cm-1): 25, 36, 53, 147, 154, 196, 250, 254, 323, 363, 374, 415, 450, 513, 554, 643, 656, 685, 741, 826, 843, 856, 869, 912, 954, 968, 983, 1020, 1037, 1121, 1121, 1133, 1186, 1198, 1200, 1226, 1232, 1311, 1314, 1339, 1409, 1438, 1475, 1483, 1491, 1509, 1534, 1622, 1650, 1711, 3055, 3060, 3100, 3139, 3172, 3180, 3181, 3213, 3214, 3516
Zero-point energy: 458.4 kJ/mol
Entropy at 298.15 K (vibrations below 60 cm^-1 counted as 60): 446.9 J/(mol K)
Rotational constants (GHz): 2.927, 0.307, 0.305

CN1CC[C@@H]([P@@](CNO)CC(=O)Oc2csnn2)O[C@@H]1S(C)(=O)=O, C11H19N4O6PS2

Frequencies (harmonic, cm-1): 18, 20, 30, 43, 56, 68, 85, 93, 97, 113, 128, 156, 161, 178, 186, 190, 210, 226, 238, 241, 274, 286, 306, 312, 324, 332, 346, 355, 371, 412, 427, 437, 471, 488, 526, 528, 544, 588, 599, 607, 638, 660, 676, 682, 742, 751, 770, 783, 787, 810, 835, 843, 859, 884, 904, 931, 934, 947, 957, 968, 976, 1013, 1019, 1056, 1064, 1084, 1098, 1117, 1130, 1138, 1156, 1158, 1163, 1189, 1216, 1220, 1268, 1272, 1278, 1287, 1291, 1306, 1309, 1325, 1347, 1354, 1358, 1362, 1367, 1385, 1407, 1454, 1456, 1458, 1467, 1470, 1472, 1494, 1506, 1516, 1520, 1533, 1538, 1802, 2973, 2977, 2987, 3023, 3037, 3057, 3075, 3086, 3094, 3100, 3105, 3119, 3140, 3159, 3161, 3180, 3280, 3456, 3671
Zero-point energy: 864.3 kJ/mol
Entropy at 298.15 K (vibrations below 60 cm^-1 counted as 60): 698.9 J/(mol K)
Rotational constants (GHz): 0.302, 0.133, 0.119

CN1CC[C@@H]([P@](CNO)CC(=O)Oc2csnn2)O[C@@H]1S(C)(=O)=O, C11H19N4O6PS2

Frequencies (harmonic, cm-1): 15, 22, 38, 44, 51, 63, 71, 89, 102, 109, 116, 144, 163, 176, 182, 187, 194, 203, 220, 228, 282, 287, 292, 307, 312, 323, 331, 357, 391, 401, 428, 435, 460, 485, 495, 513, 533, 550, 566, 588, 645, 666, 678, 734, 752, 765, 773, 783, 808, 819, 824, 842, 852, 870, 891, 910, 912, 936, 946, 969, 983, 1008, 1030, 1043, 1060, 1063, 1083, 1091, 1108, 1130, 1144, 1158, 1162, 1181, 1191, 1234, 1245, 1262, 1274, 1288, 1295, 1300, 1318, 1336, 1346, 1356, 1358, 1367, 1384, 1392, 1395, 1403, 1457, 1462, 1465, 1466, 1473, 1480, 1501, 1508, 1520, 1522, 1526, 1814, 2967, 3006, 3012, 3044, 3062, 3068, 3074, 3079, 3094, 3101, 3109, 3129, 3134, 3147, 3169, 3179, 3247, 3518, 3716
Zero-point energy: 862.3 kJ/mol
Entropy at 298.15 K (vibrations below 60 cm^-1 counted as 60): 708.4 J/(mol K)
Rotational constants (GHz): 0.368, 0.103, 0.096